## Enthalpies of isomers (computed, isolated molecules, 298.15 K, machine-learned potential, ±0.9 kJ/mol)

### C8H15NO

isomer	relative enthalpy (kJ/mol)
C=C(C)/C=C/OCN(C)C	0.0
C=C(C)/C=C\OCN(C)C	8.3

### C11H11NO

isomer	relative enthalpy (kJ/mol)
N#Cc1ccc([C@H]2C[C@@H]2CO)cc1	0.0
N#Cc1ccc([C@H]2C[C@H]2CO)cc1	3.2

### C2H3ClO2

isomer	relative enthalpy (kJ/mol)
O=C(O)CCl	0.0
[O-]/[O+]=C\CCl	463.3

### C9H15N3

isomer	relative enthalpy (kJ/mol)
C[C@]1(C#N)CNC[C@@H]2CCN[C@@H]21	0.0
C[C@]1(C#N)CNC[C@H]2CCN[C@H]21	2.3
C[C@]1(C#N)CNC[C@@H]2CCN[C@H]21	8.9
C[C@]1(C#N)CNC[C@H]2CCN[C@@H]21	10.3

### C7H14N2O2

isomer	relative enthalpy (kJ/mol)
COC(=O)[C@H]1CCC[C@@H](N)N1	0.0
COC(=O)[C@H]1CCC[C@H](N)N1	5.5

### C15H13BrN4O2

isomer	relative enthalpy (kJ/mol)
O/N=C/[C@H]1C[C@@](Br)(Nc2cc[nH]n2)c2c1ccc1ccoc21	0.0
O/N=C\[C@H]1C[C@@](Br)(Nc2cc[nH]n2)c2c1ccc1ccoc21	2.4
O/N=C/[C@H]1C[C@](Br)(Nc2cc[nH]n2)c2c1ccc1ccoc21	3.1
O/N=C\[C@H]1C[C@](Br)(Nc2cc[nH]n2)c2c1ccc1ccoc21	4.0

### C17H33N3O3S

isomer	relative enthalpy (kJ/mol)
C[C@H]1CCC[C@]2(S(=O)(=O)N[C@@H]3CCCN3)CCCC[C@@]2(NO)[C@@H]1C	0.0
C[C@H]1CCC[C@]2(S(=O)(=O)N[C@@H]3CCCN3)CCCC[C@@]2(NO)[C@H]1C	10.9
C[C@H]1CCC[C@]2(S(=O)(=O)N[C@H]3CCCN3)CCCC[C@@]2(NO)[C@@H]1C	11.1
C[C@H]1CCC[C@]2(S(=O)(=O)N[C@H]3CCCN3)CCCC[C@]2(NO)[C@H]1C	26.2

### C9H14O

isomer	relative enthalpy (kJ/mol)
C=C(/C=C/CC)CC(C)=O	0.0
C=C(/C=C\CC)CC(C)=O	18.3